Geometry (computed, gas phase, Å, at the energy minimum)

25
C12H10FNS
S -1.024 3.064 0.865
H 2.212 2.817 -0.681
C 1.257 3.122 -0.280
C -0.228 -4.065 -0.969
H -1.886 -3.560 -2.218
C -1.305 -1.943 -0.904
H -2.070 -1.267 -1.263
C 0.611 0.810 0.554
H -0.257 0.842 2.406
C -0.466 4.570 0.264
H 1.402 -4.382 0.373
H -1.514 0.308 0.539
H 1.212 -2.082 1.346
C -1.213 -3.219 -1.446
N 0.247 0.176 1.831
F -0.132 -5.303 -1.484
C 0.402 2.250 0.334
H 1.285 5.283 -0.768
C 0.549 -2.404 0.556
C 0.656 -3.684 0.024
H 1.537 0.431 0.138
C -0.533 -0.144 0.630
C -0.428 -1.524 0.095
H -1.073 5.451 0.378
C 0.758 4.453 -0.324

Structure: Fc1ccc([C@H]2N[C@@H]2c2cccs2)cc1

12
C4H4N2O2
H -0.264 0.833 -3.056
C 0.369 -0.385 -0.197
C -0.807 -1.228 1.887
N 1.117 0.032 0.982
H 0.512 -1.404 -0.522
H -0.934 0.778 1.141
O -0.128 0.103 -2.437
C -0.329 -0.117 1.096
O 0.213 1.831 -1.040
H 1.320 1.024 0.888
N -1.217 -2.115 2.504
C 0.149 0.647 -1.247

Structure: N#C[C@H]1N[C@@H]1C(=O)O

14
C4H7N3
H -1.558 -2.005 -0.124
H -0.108 -1.389 -1.682
H -0.999 0.120 -1.581
H 0.864 -0.827 1.153
C 0.933 1.104 0.516
N -1.290 1.717 1.718
H -1.756 -0.524 0.533
H 1.645 1.916 0.486
N -1.077 -1.159 0.138
N 1.535 -0.235 0.663
H 1.590 0.306 -1.411
C -0.385 -0.579 -1.007
C -0.295 1.437 1.196
C 0.900 0.119 -0.598

Structure: N#C[C@H]1N[C@H]1CN

14
C4H7N3
N -0.845 0.318 1.020
H 0.292 1.749 -2.278
C 1.000 0.785 -0.625
C -0.820 -2.185 0.973
H -0.735 1.768 -1.008
H -1.206 -0.914 -0.717
H 1.189 -0.455 1.185
N -0.895 -3.169 1.578
H 1.536 1.621 -0.160
C 0.457 -0.080 0.481
H -0.896 0.104 2.010
C -0.731 -0.940 0.252
N -0.074 1.195 -1.517
H 1.728 0.206 -1.194

Structure: N#C[C@H]1N[C@@H]1CN